## Calculated conformers of COC(=O)/C=C\Cc1ccccc1 (isolated molecules, atoms numbered as in the SMILES, hydrogens last, ±0.4 kJ/mol)

conformer,shape,relative energy (kJ/mol)
1,C1-O2-C3-O4 0°; O2-C3-C5-C6 -169°; C5-C6-C7-C8 -106°; C6-C7-C8-C9 -98°,0.00
2,C1-O2-C3-O4 0°; O2-C3-C5-C6 171°; C5-C6-C7-C8 105°; C6-C7-C8-C9 88°,0.14
3,C1-O2-C3-O4 -1°; O2-C3-C5-C6 177°; C5-C6-C7-C8 -132°; C6-C7-C8-C9 82°,2.20
4,C1-O2-C3-O4 0°; O2-C3-C5-C6 -179°; C5-C6-C7-C8 177°; C6-C7-C8-C9 90°,4.17